# Computed isomers of C13H18F3N5O2 (isolated molecules, 298.15 K, ±1.4 kJ/mol)

isomer,relative enthalpy (kJ/mol)
O=C(N[C@H]1C[C@H](F)CO1)[C@]1(C(F)F)CC[C@H]1CCn1cnnn1,9
O=C(N[C@H]1C[C@H](F)CO1)[C@@]1(C(F)F)CC[C@@H]1CCn1cnnn1,6
O=C(N[C@H]1C[C@H](F)CO1)[C@@]1(C(F)F)CC[C@H]1CCn1cnnn1,3
O=C(N[C@H]1C[C@@H](F)CO1)[C@]1(C(F)F)CC[C@H]1CCn1cnnn1,0